Calculated vibrations (gas phase, harmonic):

c1ccc(CCCc2ncnnc2Cc2cnco2)cc1, C16H16N4O

Harmonic vibrations (cm^-1): 19, 26, 49, 58, 66, 68, 83, 88, 160, 187, 209, 238, 292, 320, 329, 352, 381, 410, 417, 439, 494, 563, 571, 616, 628, 637, 658, 671, 713, 749, 752, 757, 765, 818, 848, 852, 862, 874, 878, 912, 930, 935, 947, 972, 983, 990, 1001, 1008, 1019, 1035, 1050, 1056, 1072, 1101, 1113, 1138, 1143, 1160, 1174, 1198, 1200, 1224, 1233, 1239, 1251, 1275, 1285, 1318, 1325, 1331, 1341, 1358, 1363, 1376, 1382, 1392, 1458, 1467, 1486, 1492, 1495, 1506, 1533, 1551, 1573, 1588, 1630, 1646, 1652, 3027, 3039, 3058, 3063, 3077, 3087, 3111, 3120, 3163, 3172, 3187, 3197, 3206, 3209, 3263, 3284
Zero-point energy: 784 kJ/mol
Entropy at 298.15 K (vibrations below 60 cm^-1 counted as 60): 570.8 J/(mol K)
Rotational constants (GHz): 0.459, 0.244, 0.182

c1ccc(CCCc2nnns2)cc1, C10H11N3S

Harmonic vibrations (cm^-1): 49, 61, 67, 72, 110, 210, 230, 286, 323, 352, 410, 429, 489, 538, 568, 596, 627, 656, 693, 711, 729, 754, 781, 861, 865, 884, 925, 939, 973, 989, 1007, 1018, 1030, 1049, 1065, 1074, 1105, 1143, 1174, 1201, 1221, 1234, 1239, 1267, 1291, 1329, 1355, 1375, 1385, 1394, 1463, 1482, 1485, 1494, 1501, 1534, 1631, 1652, 3032, 3051, 3055, 3075, 3099, 3107, 3167, 3174, 3187, 3197, 3209
Zero-point energy: 519 kJ/mol
Entropy at 298.15 K (vibrations below 60 cm^-1 counted as 60): 459.1 J/(mol K)
Rotational constants (GHz): 0.854, 0.676, 0.495

c1ccc(CCCc2nnon2)cc1, C10H11N3O

Harmonic vibrations (cm^-1): 23, 33, 48, 82, 98, 201, 232, 332, 358, 377, 411, 456, 495, 573, 628, 657, 671, 702, 712, 740, 760, 792, 843, 862, 883, 931, 939, 989, 992, 1006, 1014, 1019, 1048, 1051, 1068, 1097, 1108, 1167, 1174, 1186, 1201, 1234, 1292, 1321, 1332, 1353, 1367, 1385, 1390, 1463, 1485, 1488, 1493, 1497, 1534, 1601, 1633, 1654, 3041, 3046, 3068, 3085, 3097, 3124, 3165, 3176, 3187, 3196, 3208
Zero-point energy: 526 kJ/mol
Entropy at 298.15 K (vibrations below 60 cm^-1 counted as 60): 455.2 J/(mol K)
Rotational constants (GHz): 1.661, 0.375, 0.330

c1ccc(CCCn2cncn2)cc1, C11H13N3

Harmonic vibrations (cm^-1): 25, 39, 70, 72, 108, 207, 224, 319, 356, 378, 413, 471, 490, 578, 628, 660, 686, 696, 715, 757, 776, 834, 863, 869, 891, 905, 934, 971, 991, 1003, 1007, 1019, 1025, 1042, 1053, 1086, 1113, 1166, 1171, 1176, 1200, 1207, 1232, 1240, 1306, 1309, 1323, 1343, 1357, 1371, 1384, 1396, 1411, 1482, 1486, 1491, 1498, 1499, 1534, 1552, 1632, 1653, 3044, 3051, 3067, 3089, 3105, 3122, 3166, 3170, 3186, 3195, 3207, 3262, 3271
Zero-point energy: 596 kJ/mol
Entropy at 298.15 K (vibrations below 60 cm^-1 counted as 60): 453.7 J/(mol K)
Rotational constants (GHz): 1.439, 0.443, 0.377

c1ccc(CCc2c3c(cc4nnoc24)CCCC3)nc1, C17H17N3O

Harmonic vibrations (cm^-1): 24, 37, 60, 74, 86, 100, 127, 157, 204, 261, 288, 303, 325, 352, 365, 386, 390, 411, 430, 475, 493, 516, 562, 566, 588, 619, 632, 636, 662, 682, 753, 761, 782, 787, 798, 824, 837, 879, 898, 907, 911, 930, 946, 974, 982, 983, 994, 1009, 1012, 1041, 1068, 1078, 1095, 1107, 1121, 1135, 1163, 1164, 1179, 1198, 1211, 1232, 1254, 1278, 1284, 1290, 1305, 1313, 1326, 1344, 1356, 1368, 1375, 1380, 1390, 1403, 1449, 1468, 1475, 1481, 1486, 1490, 1495, 1498, 1503, 1507, 1513, 1617, 1639, 1653, 1656, 3018, 3023, 3030, 3037, 3056, 3060, 3076, 3083, 3087, 3090, 3114, 3128, 3170, 3183, 3197, 3199, 3212
Zero-point energy: 819 kJ/mol
Entropy at 298.15 K (vibrations below 60 cm^-1 counted as 60): 544.7 J/(mol K)
Rotational constants (GHz): 0.442, 0.291, 0.215

c1ccc(CCc2ccc3c4c(ccc3c2)NCCC4)cc1, C21H21N

Harmonic vibrations (cm^-1): 18, 20, 31, 61, 94, 107, 117, 158, 201, 211, 261, 290, 306, 343, 357, 392, 411, 417, 437, 442, 465, 484, 501, 524, 540, 559, 567, 608, 629, 639, 672, 688, 711, 723, 762, 778, 781, 803, 816, 827, 858, 883, 885, 895, 910, 926, 930, 957, 966, 972, 976, 986, 1003, 1016, 1019, 1020, 1033, 1050, 1098, 1102, 1115, 1136, 1152, 1172, 1177, 1187, 1198, 1199, 1210, 1222, 1234, 1237, 1256, 1270, 1298, 1304, 1327, 1342, 1346, 1365, 1375, 1376, 1385, 1403, 1405, 1434, 1444, 1485, 1487, 1489, 1492, 1494, 1504, 1515, 1533, 1534, 1555, 1630, 1632, 1654, 1656, 1676, 2969, 3014, 3033, 3038, 3048, 3066, 3080, 3091, 3092, 3102, 3157, 3160, 3163, 3163, 3170, 3183, 3185, 3193, 3198, 3205, 3598
Zero-point energy: 963 kJ/mol
Entropy at 298.15 K (vibrations below 60 cm^-1 counted as 60): 562.5 J/(mol K)
Rotational constants (GHz): 0.598, 0.156, 0.140